Proton affinities, computed (isolated molecules, 298.15 K, machine-learned potential, ±0.02 eV):

CSCCCCCS

{"ion_formed": "C[SH+]CCCCCS", "atom": "S", "proton_affinity_ev": 9.102}
{"ion_formed": "CSCCCCC[SH2+]", "atom": "S", "proton_affinity_ev": 8.404}

N#Cc1nc(OC(F)(F)F)nnc1CCC(N)=O

{"ion_formed": "N#Cc1nc(OC(F)(F)F)n[nH+]c1CCC(N)=O", "atom": "N", "proton_affinity_ev": 9.286}
{"ion_formed": "N#Cc1nc(OC(F)(F)F)nnc1CCC(N)=[OH+]", "atom": "O", "proton_affinity_ev": 9.282}
{"ion_formed": "N#Cc1nc(OC(F)(F)F)[nH+]nc1CCC(N)=O", "atom": "N", "proton_affinity_ev": 9.032}
{"ion_formed": "N#Cc1[nH+]c(OC(F)(F)F)nnc1CCC(N)=O", "atom": "N", "proton_affinity_ev": 8.493}
{"ion_formed": "[NH+]#Cc1nc(OC(F)(F)F)nnc1CCC(N)=O", "atom": "N", "proton_affinity_ev": 8.207}
{"ion_formed": "N#Cc1nc([OH+]C(F)(F)F)nnc1CCC(N)=O", "atom": "O", "proton_affinity_ev": 6.957}